Calculated reaction enthalpies from bond strengths (gas phase, 298.15 K, bond dissociation enthalpies in kJ/mol, machine-learned potential, ±3 kJ/mol)

O=Cc1nc2ccc(-c3ccccc3)cc2[nH]1 + ClCl (chlorine) → Cl (hydrogen chloride) + O=Cc1nc2ccc(-c3ccc(Cl)cc3)cc2[nH]1: ΔH -122 kJ/mol
  broken: H-C in O=Cc1nc2ccc(-c3ccccc3)cc2[nH]1 473, Cl-Cl in ClCl (chlorine) 242
  formed: H-Cl in Cl (hydrogen chloride) 431, C-Cl in O=Cc1nc2ccc(-c3ccc(Cl)cc3)cc2[nH]1 406